Bond strengths of C=CCCN(C)C(C)=O, computed (gas phase, 298.15 K, ±2 kJ/mol):

bond  radicals formed             bond dissociation enthalpy (kJ/mol)
C-C   [CH2]C=C + [CH2]N(C)C(C)=O  281.6
C-H   C=C[CH]CN(C)C(C)=O + [H]    361.0
C-C   C=CCCN(C)[C]=O + [CH3]      362.1
C-N   C=CCC[N]C(C)=O + [CH3]      371.1
C-N   [CH2]CC=C + C[N]C(C)=O      378.5
C-N   C=CCC[N]C + C[C]=O          379.4
C-H   [CH2]N(CCC=C)C(C)=O + [H]   385.2
C-H   C=CC[CH]N(C)C(C)=O + [H]    392.4
C-H   [CH2]C(=O)N(C)CCC=C + [H]   414.0
C-C   [CH]=C + [CH2]CN(C)C(C)=O   425.7
C-H   C=[C]CCN(C)C(C)=O + [H]     450.9
C-H   [CH]=CCCN(C)C(C)=O + [H]    464.2